Calculated bond dissociation enthalpies (gas phase, 298.15 K, machine-learned potential, ±2 kJ/mol)

CCCOC(=O)NC[N+](=O)[O-]:

| bond | radicals formed | bond dissociation enthalpy (kJ/mol) |
| --- | --- | --- |
| C-N | [CH2]NC(=O)OCCC + O=[N+][O-] | 236 |
| C-H | CCCOC(=O)N[CH][N+](=O)[O-] + [H] | 371 |
| C-C | [CH2]C + [CH2]OC(=O)NC[N+](=O)[O-] | 377 |
| C-C | [CH3] + [CH2]COC(=O)NC[N+](=O)[O-] | 380 |
| C-O | [CH2]CC + [O]C(=O)NC[N+](=O)[O-] | 389 |
| C-N | CCCOC([NH])=O + [CH2][N+](=O)[O-] | 408 |
| C-H | CC[CH]OC(=O)NC[N+](=O)[O-] + [H] | 413 |
| C-H | C[CH]COC(=O)NC[N+](=O)[O-] + [H] | 415 |
| C-N | CCCO[C]=O + [NH]C[N+](=O)[O-] | 424 |
| C-H | [CH2]CCOC(=O)NC[N+](=O)[O-] + [H] | 426 |
| C-O | CCC[O] + O=[C]NC[N+](=O)[O-] | 430 |
| N-H | CCCOC(=O)[N]C[N+](=O)[O-] + [H] | 467 |

CC(=O)NN1CCOC(C2CC2)C1:

| bond | radicals formed | bond dissociation enthalpy (kJ/mol) |
| --- | --- | --- |
| N-N | CC([NH])=O + C1COC(C2CC2)C[N]1 | 300 |
| C-N | C[C]=O + [NH]N1CCOC(C2CC2)C1 | 319 |
| N-H | CC(=O)[N]N1CCOC(C2CC2)C1 + [H] | 353 |
| C-C | [CH3] + O=[C]NN1CCOC(C2CC2)C1 | 375 |
| C-H | CC(=O)NN1CCO[C](C2CC2)C1 + [H] | 396 |
| C-H | CC(=O)NN1[CH]C(C2CC2)OCC1 + [H] | 398 |
| C-H | CC(=O)NN1[CH]COC(C2CC2)C1 + [H] | 399 |
| C-H | CC(=O)NN1C[CH]OC(C2CC2)C1 + [H] | 410 |
| C-H | [CH2]C(=O)NN1CCOC(C2CC2)C1 + [H] | 411 |
| C-C | CC(=O)NN1C[CH]OCC1 + [CH]1CC1 | 415 |
| C-H | CC(=O)NN1CCOC([C]2CC2)C1 + [H] | 452 |
| C-H | CC(=O)NN1CCOC(C2[CH]C2)C1 + [H] | 457 |

COP(OC)OCc1ccc(F)cc1:

| bond | radicals formed | bond dissociation enthalpy (kJ/mol) |
| --- | --- | --- |
| C-O | COP([O])OC + [CH2]c1ccc(F)cc1 | 195 |
| C-O | [CH3] + COP([O])OCc1ccc(F)cc1 | 241 |
| C-H | COP(OC)O[CH]c1ccc(F)cc1 + [H] | 358 |
| O-P | C[O] + CO[P]OCc1ccc(F)cc1 | 397 |
| O-P | CO[P]OC + [O]Cc1ccc(F)cc1 | 403 |
| C-H | [CH2]OP(OC)OCc1ccc(F)cc1 + [H] | 410 |
| C-C | [CH2]OP(OC)OC + Fc1cc[c]cc1 | 427 |
| C-H | COP(OC)OCc1[c]cc(F)cc1 + [H] | 475 |
| C-H | COP(OC)OCc1c[c]c(F)cc1 + [H] | 482 |
| C-F | COP(OC)OCc1cc[c]cc1 + [F] | 530 |